Conformers, computed (isolated molecules, atoms numbered as in the SMILES, hydrogens last, machine-learned potential, ±0.1 kcal/mol)

**C=CNc1ccc(NN)c(S(=O)(=O)[C@H]2CC[C@H](N)CCS2)c1**

conformer,shape,energy above the lowest (kcal/mol)
1,C1-C2-N3-C4 -164°; C2-N3-C4-C5 -173°; C6-C7-N8-N9 17°; C7-N8-N9-H30 -148°; C7-C10-S11-O12 42°; hydrogen bond N8-H···O12 2.02 Å,0.00
2,C1-C2-N3-C4 175°; C2-N3-C4-C5 -14°; C6-C7-N8-N9 -23°; C7-N8-N9-H30 -94°; C7-C10-S11-O12 -157°; hydrogen bond N8-H···O13 1.96 Å,0.57
3,C1-C2-N3-C4 -6°; C2-N3-C4-C5 -129°; C6-C7-N8-N9 -17°; C7-N8-N9-H30 147°; C7-C10-S11-O12 -40°; hydrogen bond N8-H···O12 1.99 Å,1.24
4,C1-C2-N3-C4 -168°; C2-N3-C4-C5 -173°; C6-C7-N8-N9 16°; C7-N8-N9-H30 95°; C7-C10-S11-O12 173°; hydrogen bond N8-H···O13 2.03 Å,2.65
5,C1-C2-N3-C4 177°; C2-N3-C4-C5 3°; C6-C7-N8-N9 17°; C7-N8-N9-H30 -78°; C7-C10-S11-O12 43°; hydrogen bond N8-H···O12 2.06 Å,3.36

**C=CNc1ccc(NN)c(S(=O)(=O)[C@H]2CC[C@@H](N)CCS2)c1**

conformer,shape,energy above the lowest (kcal/mol)
1,C1-C2-N3-C4 169°; C2-N3-C4-C5 -12°; C6-C7-N8-N9 -18°; C7-N8-N9-H30 79°; C7-C10-S11-O12 -43°; hydrogen bond N8-H···O12 2.05 Å,0.00
2,C1-C2-N3-C4 -171°; C2-N3-C4-C5 -172°; C6-C7-N8-N9 16°; C7-N8-N9-H30 40°; C7-C10-S11-O12 174°; hydrogen bond N8-H···O13 2.06 Å,0.08
3,C1-C2-N3-C4 176°; C2-N3-C4-C5 -19°; C6-C7-N8-N9 43°; C7-N8-N9-H30 33°; C7-C10-S11-O12 -26°; hydrogen bond N8-H···O12 1.98 Å,0.32
4,C1-C2-N3-C4 178°; C2-N3-C4-C5 -3°; C6-C7-N8-N9 17°; C7-N8-N9-H30 -79°; C7-C10-S11-O12 43°; hydrogen bond N8-H···O12 2.07 Å,0.98
5,C1-C2-N3-C4 -170°; C2-N3-C4-C5 8°; C6-C7-N8-N9 16°; C7-N8-N9-H30 40°; C7-C10-S11-O12 43°; hydrogen bond N8-H···O12 2.06 Å,1.58

**C=CNc1ccc(SCc2ncnc(C(F)(F)F)c2Cl)nn1**

conformer,shape,energy above the lowest (kcal/mol)
1,C1-C2-N3-C4 -178°; C2-N3-C4-C5 179°; C6-C7-S8-C9 180°; C7-S8-C9-C10 65°; S8-C9-C10-N11 49°,0.00
2,C1-C2-N3-C4 179°; C2-N3-C4-C5 0°; C6-C7-S8-C9 179°; C7-S8-C9-C10 66°; S8-C9-C10-N11 49°,0.23
3,C1-C2-N3-C4 180°; C2-N3-C4-C5 0°; C6-C7-S8-C9 -137°; C7-S8-C9-C10 77°; S8-C9-C10-N11 -98°,1.26
4,C1-C2-N3-C4 178°; C2-N3-C4-C5 3°; C6-C7-S8-C9 -179°; C7-S8-C9-C10 -173°; S8-C9-C10-N11 -96°,1.33

**C=CNc1ccccc1CC1CCCCC1**

conformer,shape,energy above the lowest (kcal/mol)
1,C1-C2-N3-C4 -175°; C2-N3-C4-C5 18°; C8-C9-C10-C11 -103°; C9-C10-C11-C12 66°; C10 on C11 equatorial,0.00
2,C1-C2-N3-C4 -160°; C2-N3-C4-C5 13°; C8-C9-C10-C11 82°; C9-C10-C11-C12 -172°; C10 on C11 equatorial,0.46
3,C1-C2-N3-C4 13°; C2-N3-C4-C5 105°; C8-C9-C10-C11 72°; C9-C10-C11-C12 61°; C10 on C11 equatorial,1.85
4,C1-C2-N3-C4 4°; C2-N3-C4-C5 -51°; C8-C9-C10-C11 84°; C9-C10-C11-C12 65°; C10 on C11 equatorial,1.94
5,C1-C2-N3-C4 1°; C2-N3-C4-C5 -51°; C8-C9-C10-C11 -88°; C9-C10-C11-C12 60°; C10 on C11 equatorial,2.72